**Calculated reaction thermochemistry (isolated molecules, 298.15 K, machine-learned potential, ±3 kJ/mol)**

reaction: ΔH (kJ/mol)
C=Cc1ccc(OC)s1 + C=CC=C = COc1ccc(C2CC=CCC2)s1: -151.9
C=Cc1ccc(OC)s1 + O[N+](=O)[O-] = C=Cc1cc([N+](=O)[O-])c(OC)s1 + O: -110.9
C=Cc1ccc(OC)s1 + BrBr = COc1ccc(C(Br)CBr)s1: -104.9
C=Cc1ccc(OC)s1 + ClCl = C=Cc1ccc(OCCl)s1 + Cl: -122.2
CC(Br)=CC=O + [H][H] = CC(Br)CC=O: -115.4
CC(Br)=CC=O + O = CC(Br)C(O)C=O: -39.8
CC(Br)=CC=O + O = CC(Br)=CC(O)O: -14.3
CC(Br)=CC=O + CN = CN=CC=C(C)Br + O: -28.5
CC(=O)N(C)CC(C)C + C = CC(=O)N(C)C + CC(C)C: 20.4
CC(=O)N(C)CC(C)C + C = CC + CCCN(C)C(C)=O: 19.6
CC(=O)N(C)CC(C)C + ClCl = CC(=O)N(C)C(Cl)C(C)C + Cl: -132.2
CC(=O)N(C)CC(C)C + ClCl = CC(=O)N(C)CC(C)CCl + Cl: -121.5
CCC(N=O)[N+](=O)[O-] + ClCl = CC(Cl)C(N=O)[N+](=O)[O-] + Cl: -109.8
CCC(N=O)[N+](=O)[O-] + ClCl = CCC(Cl)(N=O)[N+](=O)[O-] + Cl: -104.5
CCC(N=O)[N+](=O)[O-] + 3 [H][H] = CCC(N)N=O + 2 O: -469.1
CCC(N=O)[N+](=O)[O-] + C = CCC + O=NC[N+](=O)[O-]: 33.1